# Calculated geometry and vibrations (gas phase, Å, at the energy minimum)

## CC(=O)N1CCN(S)CC1, C6H12N2OS

22
CC(=O)N1CCN(S)CC1
C -1.32 0.08 1.41
C 0.67 0.87 -0.48
H -0.94 -0.89 1.75
H 1.37 -0.38 -2.98
C 0.91 0.92 1.02
N -0.32 -0.14 -0.80
N -0.36 1.14 1.71
C 1.17 -1.28 -2.39
H -2.22 -0.81 -0.34
O -1.05 -1.99 -1.88
H -2.24 0.30 1.94
C -1.57 0.03 -0.09
H -2.05 0.96 -0.41
S -0.17 1.44 3.37
H 1.60 0.66 -1.00
H 1.59 1.73 1.27
H 0.34 0.26 3.78
C -0.16 -1.17 -1.67
H 1.37 -0.03 1.34
H 1.99 -1.42 -1.69
H 1.11 -2.14 -3.05
H 0.31 1.85 -0.81

Frequencies (harmonic, cm-1): 11, 100, 143, 176, 188, 278, 303, 308, 325, 387, 419, 458, 481, 543, 591, 608, 709, 732, 858, 928, 951, 994, 1006, 1018, 1055, 1075, 1083, 1092, 1152, 1183, 1231, 1263, 1281, 1320, 1324, 1360, 1387, 1393, 1402, 1413, 1477, 1486, 1489, 1491, 1501, 1502, 1512, 1724, 2546, 2948, 2960, 3023, 3031, 3052, 3109, 3113, 3124, 3149, 3152, 3174
Zero-point energy: 115.9 kcal/mol
Entropy at 298.15 K (vibrations below 60 cm^-1 counted as 60): 414.4 J/(mol K)
Rotational constants (GHz): 2.883, 0.605, 0.537

## N[C@@H](CF)CCF, C4H9F2N

16
N[C@@H](CF)CCF
H -0.91 -1.41 -0.76
F -1.48 2.49 -0.16
C 0.88 -1.77 0.34
C -0.35 0.44 0.19
H -1.01 0.22 1.03
C -1.10 1.30 -0.79
N 0.87 1.14 0.59
H 0.62 2.09 0.86
H 1.05 -2.73 -0.14
C 0.00 -0.88 -0.50
H 1.84 -1.30 0.55
H 1.26 0.71 1.41
F 0.26 -2.02 1.57
H -2.01 0.81 -1.14
H 0.55 -0.67 -1.43
H -0.47 1.57 -1.63

Frequencies (harmonic, cm-1): 54, 100, 150, 218, 269, 310, 348, 463, 473, 564, 811, 892, 897, 955, 1017, 1030, 1072, 1096, 1146, 1193, 1234, 1269, 1274, 1300, 1340, 1402, 1412, 1427, 1455, 1472, 1508, 1532, 1671, 3013, 3037, 3058, 3070, 3090, 3121, 3125, 3504, 3582
Zero-point energy: 85.7 kcal/mol
Entropy at 298.15 K (vibrations below 60 cm^-1 counted as 60): 368.2 J/(mol K)
Rotational constants (GHz): 5.573, 1.249, 1.191

## CN(C)/C=C(/O)CC1CCC1, C9H17NO

28
CN(C)/C=C(/O)CC1CCC1
H 2.00 -2.35 -1.72
H 0.51 -0.38 1.64
H -1.82 0.73 2.48
H -1.92 1.59 -0.40
H 1.06 -3.16 -0.44
C 0.35 -0.24 -1.83
H 0.73 2.02 -2.56
H -0.86 -3.33 -1.84
H -1.63 2.48 2.72
C -1.07 0.96 -0.13
H 0.18 0.50 3.96
C -1.12 1.56 2.43
C -0.63 -2.35 -2.28
N 0.07 -1.53 -1.30
O 0.12 2.12 -1.83
H -1.57 -1.87 -2.55
C 0.21 1.20 3.13
C 0.73 0.68 1.77
H 0.03 2.53 0.86
H 1.77 0.87 1.50
C -0.16 0.88 -1.32
H 1.01 -0.18 -2.71
H -1.43 -0.04 0.09
H -0.04 -2.52 -3.19
H 1.80 -1.58 -0.13
C 1.30 -2.19 -0.88
C -0.36 1.54 1.08
H 0.75 2.10 3.44

Frequencies (harmonic, cm-1): 34, 52, 67, 116, 146, 149, 194, 251, 260, 316, 341, 380, 394, 416, 475, 485, 550, 564, 664, 774, 799, 826, 862, 896, 914, 925, 938, 968, 988, 1060, 1065, 1090, 1111, 1121, 1132, 1189, 1199, 1209, 1230, 1237, 1256, 1261, 1266, 1271, 1289, 1301, 1322, 1332, 1390, 1434, 1438, 1466, 1479, 1484, 1491, 1491, 1502, 1505, 1516, 1520, 1742, 2943, 2947, 3019, 3038, 3050, 3051, 3064, 3067, 3075, 3076, 3108, 3113, 3114, 3128, 3130, 3131, 3819
Zero-point energy: 157.3 kcal/mol
Entropy at 298.15 K (vibrations below 60 cm^-1 counted as 60): 459.7 J/(mol K)
Rotational constants (GHz): 1.567, 0.656, 0.544

## CN(C)/C=C(\O)CC1CCC1, C9H17NO

28
CN(C)/C=C(\O)CC1CCC1
N 0.86 -0.68 -2.39
H -1.73 1.90 0.07
H -2.51 1.48 3.22
H -0.05 1.89 0.60
H -0.86 2.09 2.98
C 0.67 0.26 -1.33
H 2.79 -1.33 -1.80
H 1.86 -2.47 -2.80
C -0.55 0.37 -0.78
H 0.78 0.05 2.16
H -1.19 -0.92 -1.94
H 2.29 0.46 -3.48
H -2.16 -0.16 1.38
H 1.43 -2.22 -1.10
C -1.49 1.20 2.93
H -0.15 -1.45 2.04
C -0.83 0.00 3.65
O -1.58 -0.40 -1.22
H -0.16 0.21 4.48
C -0.21 -0.40 2.29
C -0.90 1.25 0.37
H 1.50 0.87 -0.98
C 1.31 -0.02 -3.61
H 1.40 -0.75 -4.41
H 0.59 0.74 -3.90
C -1.29 0.46 1.60
H -1.58 -0.72 3.97
C 1.79 -1.73 -2.00

Frequencies (harmonic, cm-1): 30, 48, 70, 82, 152, 154, 195, 248, 264, 281, 346, 387, 399, 436, 474, 588, 624, 682, 731, 768, 783, 802, 884, 904, 915, 930, 938, 969, 986, 1060, 1061, 1076, 1116, 1122, 1136, 1182, 1200, 1214, 1216, 1235, 1256, 1264, 1268, 1276, 1294, 1310, 1330, 1361, 1396, 1412, 1440, 1469, 1476, 1483, 1490, 1491, 1503, 1506, 1517, 1519, 1742, 2965, 2968, 3030, 3048, 3050, 3068, 3069, 3080, 3081, 3087, 3112, 3114, 3122, 3131, 3131, 3134, 3632
Zero-point energy: 157.7 kcal/mol
Entropy at 298.15 K (vibrations below 60 cm^-1 counted as 60): 459.2 J/(mol K)
Rotational constants (GHz): 2.468, 0.494, 0.458

## c1c2c(cc3nsnc13)OCC2, C8H6N2OS

18
c1c2c(cc3nsnc13)OCC2
H -2.65 0.50 -2.28
C 1.67 -1.19 0.58
C 0.73 -1.55 -0.42
C -2.23 0.22 -1.33
O -1.22 -0.79 -1.59
C 1.58 0.07 1.27
S 3.45 -1.09 2.15
C 0.55 1.00 0.97
N 2.70 -1.94 1.00
C -1.51 1.36 -0.60
C -0.24 -0.63 -0.66
H 0.49 1.94 1.49
C -0.34 0.63 0.00
N 2.54 0.25 2.19
H -2.15 1.84 0.14
H -1.16 2.12 -1.30
H -3.00 -0.23 -0.70
H 0.79 -2.50 -0.93

Frequencies (harmonic, cm-1): 100, 144, 176, 297, 310, 358, 402, 412, 414, 546, 639, 663, 688, 695, 769, 776, 785, 832, 856, 866, 887, 892, 899, 972, 1032, 1083, 1135, 1184, 1216, 1224, 1252, 1294, 1303, 1317, 1382, 1396, 1485, 1498, 1528, 1530, 1592, 1685, 3053, 3058, 3121, 3147, 3209, 3231
Zero-point energy: 82.0 kcal/mol
Entropy at 298.15 K (vibrations below 60 cm^-1 counted as 60): 382.9 J/(mol K)
Rotational constants (GHz): 2.770, 0.529, 0.448

## C=C[C@@H](CC(C)=O)S/C=C\c1ccc(F)cc1, C14H15FOS

32
C=C[C@@H](CC(C)=O)S/C=C\c1ccc(F)cc1
C 0.88 -1.64 4.00
H 3.71 -0.94 2.27
C -0.40 1.33 -2.24
C 2.19 -1.70 3.56
F 3.03 -2.58 4.14
O -3.06 0.51 -1.21
S 0.67 1.22 -0.76
C -0.52 1.52 0.50
H 0.54 -2.29 4.79
H 0.93 2.77 -3.23
C 0.47 0.12 2.36
C -1.13 0.02 -2.50
H 0.37 0.09 -4.63
C 1.81 0.04 1.97
C -2.14 -0.26 -1.40
H -2.72 -1.60 0.16
H -1.00 -0.66 3.72
C 2.68 -0.87 2.56
C -1.94 -1.51 -0.59
H -1.93 -2.38 -1.24
C 0.77 1.08 -4.46
H 1.43 1.49 -5.21
H -0.96 -1.46 -0.11
H -1.34 2.16 0.20
H -0.41 -0.79 -2.60
H -1.33 1.32 2.38
H -1.13 2.11 -2.03
H -1.69 0.11 -3.44
H 2.20 0.71 1.22
C 0.49 1.79 -3.36
C 0.03 -0.72 3.40
C -0.50 1.03 1.75

Frequencies (harmonic, cm-1): 15, 24, 53, 63, 70, 83, 103, 130, 151, 170, 180, 214, 254, 302, 327, 333, 379, 409, 425, 435, 468, 508, 528, 548, 596, 605, 625, 661, 703, 713, 747, 752, 823, 827, 834, 850, 878, 925, 943, 944, 952, 960, 974, 996, 1021, 1025, 1032, 1058, 1117, 1147, 1173, 1180, 1198, 1224, 1238, 1265, 1269, 1299, 1323, 1330, 1337, 1375, 1392, 1398, 1439, 1455, 1467, 1478, 1480, 1548, 1626, 1647, 1657, 1689, 1770, 3032, 3041, 3054, 3102, 3106, 3152, 3156, 3161, 3167, 3175, 3182, 3204, 3216, 3218, 3247
Zero-point energy: 159.2 kcal/mol
Entropy at 298.15 K (vibrations below 60 cm^-1 counted as 60): 564.1 J/(mol K)
Rotational constants (GHz): 0.756, 0.211, 0.191